Bond dissociation enthalpy by substituent (calculated, isolated molecules, 298.15 K, ±3 kJ/mol):

substituent: molecule; product; bond dissociation enthalpy (kJ/mol)
mercapto: O=C(NCS)c1cccc(Cc2ccccc2)c1; O=C(N[CH]S)c1cccc(Cc2ccccc2)c1 + [H]; 382.0
hydroxy: O=C(NCO)c1cccc(Cc2ccccc2)c1; O=C(N[CH]O)c1cccc(Cc2ccccc2)c1 + [H]; 386.8
methyl: CCNC(=O)c1cccc(Cc2ccccc2)c1; C[CH]NC(=O)c1cccc(Cc2ccccc2)c1 + [H]; 388.0
amino: NCNC(=O)c1cccc(Cc2ccccc2)c1; N[CH]NC(=O)c1cccc(Cc2ccccc2)c1 + [H]; 388.5
H: CNC(=O)c1cccc(Cc2ccccc2)c1; [CH2]NC(=O)c1cccc(Cc2ccccc2)c1 + [H]; 389.9
chloro: O=C(NCCl)c1cccc(Cc2ccccc2)c1; O=C(N[CH]Cl)c1cccc(Cc2ccccc2)c1 + [H]; 394.5
bromo: O=C(NCBr)c1cccc(Cc2ccccc2)c1; O=C(N[CH]Br)c1cccc(Cc2ccccc2)c1 + [H]; 399.7
fluoro: O=C(NCF)c1cccc(Cc2ccccc2)c1; O=C(N[CH]F)c1cccc(Cc2ccccc2)c1 + [H]; 412.1